Calculated enthalpies of isomers of C6H8N2O2S (isolated molecules, 298.15 K, from a machine-learned potential, ±0.9 kJ/mol)

isomer: enthalpy above the lowest of these (kJ/mol)
C[S@@](=O)[C@H]1NC(=O)[C@@H]1CC#N: 0
C[S@@](=O)[C@@H]1NC(=O)[C@H]1CC#N: 1
C[S@@](=O)[C@@H]1NC(=O)[C@@H]1CC#N: 5
C[S@@](=O)[C@H]1NC(=O)[C@H]1CC#N: 9